Enthalpies of homolysis, calculated (isolated molecules, 298.15 K, ±0.5 kcal/mol)

O=C1C(Cl)CCC1C(F)F:

bond	radicals formed	enthalpy of homolysis (kcal/mol)
C-Cl	O=C1[CH]CCC1C(F)F + chlorine atom, [Cl]	73.4
C-C	O=C1[CH]CCC1Cl + F[CH]F	85.4
C-F	O=C1C(Cl)CCC1[CH]F + fluorine atom, [F]	121.4
C-H	O=C1[C](Cl)CCC1C(F)F + hydrogen atom, [H]	86.5
C-H	O=C1C(Cl)[CH]CC1C(F)F + hydrogen atom, [H]	97.6
C-H	O=C1C(Cl)C[CH]C1C(F)F + hydrogen atom, [H]	99.8
C-H	O=C1[C](C(F)F)CCC1Cl + hydrogen atom, [H]	91.7
C-H	O=C1C(Cl)CCC1[C](F)F + hydrogen atom, [H]	103.3

O=C1C(Cl)CCC1c1cccs1:

bond	radicals formed	enthalpy of homolysis (kcal/mol)
C-Cl	O=C1[CH]CCC1c1cccs1 + chlorine atom, [Cl]	73.6
C-C	O=C1[CH]CCC1Cl + [c]1cccs1	97.7
C-H	O=C1[C](Cl)CCC1c1cccs1 + hydrogen atom, [H]	86.4
C-H	O=C1C(Cl)[CH]CC1c1cccs1 + hydrogen atom, [H]	97.9
C-H	O=C1C(Cl)C[CH]C1c1cccs1 + hydrogen atom, [H]	99.0
C-H	O=C1[C](c2cccs2)CCC1Cl + hydrogen atom, [H]	74.3
C-H	O=C1C(Cl)CCC1c1[c]ccs1 + hydrogen atom, [H]	115.5
C-H	O=C1C(Cl)CCC1c1c[c]cs1 + hydrogen atom, [H]	115.5
C-H	O=C1C(Cl)CCC1c1cc[c]s1 + hydrogen atom, [H]	117.6

O=C1C(OC(F)(F)F)CCC1c1cccs1:

bond	radicals formed	enthalpy of homolysis (kcal/mol)
C-O	O=C1[CH]CCC1c1cccs1 + [O]C(F)(F)F	86.7
C-O	[O]C1CCC(c2cccs2)C1=O + F[C](F)F	99.7
C-F	O=C1C(O[C](F)F)CCC1c1cccs1 + fluorine atom, [F]	127.5
C-C	O=C1[CH]CCC1OC(F)(F)F + [c]1cccs1	97.7
C-H	O=C1[C](OC(F)(F)F)CCC1c1cccs1 + hydrogen atom, [H]	88.3
C-H	O=C1C(OC(F)(F)F)[CH]CC1c1cccs1 + hydrogen atom, [H]	100.4
C-H	O=C1C(OC(F)(F)F)C[CH]C1c1cccs1 + hydrogen atom, [H]	98.4
C-H	O=C1[C](c2cccs2)CCC1OC(F)(F)F + hydrogen atom, [H]	74.2
C-H	O=C1C(OC(F)(F)F)CCC1c1[c]ccs1 + hydrogen atom, [H]	115.8
C-H	O=C1C(OC(F)(F)F)CCC1c1c[c]cs1 + hydrogen atom, [H]	115.5
C-H	O=C1C(OC(F)(F)F)CCC1c1cc[c]s1 + hydrogen atom, [H]	117.9

O=C1C(S)CCC1CCO:

bond	radicals formed	enthalpy of homolysis (kcal/mol)
C-S	O=C1[CH]CCC1CCO + sulfanyl radical, [SH]	65.6
C-C	O=C1[CH]CCC1S + [CH2]CO	83.0
C-C	[CH2]C1CCC(S)C1=O + [CH2]O	88.2
C-O	[CH2]CC1CCC(S)C1=O + hydroxyl radical, [OH]	95.4
C-H	O=C1[C](S)CCC1CCO + hydrogen atom, [H]	78.6
S-H	O=C1C([S])CCC1CCO + hydrogen atom, [H]	88.4
C-H	O=C1C(S)[CH]CC1CCO + hydrogen atom, [H]	98.4
C-H	O=C1C(S)C[CH]C1CCO + hydrogen atom, [H]	99.1
C-H	O=C1[C](CCO)CCC1S + hydrogen atom, [H]	86.2
C-H	O=C1C(S)CCC1[CH]CO + hydrogen atom, [H]	98.0
C-H	O=C1C(S)CCC1C[CH]O + hydrogen atom, [H]	92.7
O-H	[O]CCC1CCC(S)C1=O + hydrogen atom, [H]	106.1

O=C1C(S)CCC1CCl:

bond	radicals formed	enthalpy of homolysis (kcal/mol)
C-S	O=C1[CH]CCC1CCl + sulfanyl radical, [SH]	65.9
C-C	O=C1[CH]CCC1S + [CH2]Cl	80.4
C-Cl	[CH2]C1CCC(S)C1=O + chlorine atom, [Cl]	84.9
C-H	O=C1[C](S)CCC1CCl + hydrogen atom, [H]	79.5
S-H	O=C1C([S])CCC1CCl + hydrogen atom, [H]	88.2
C-H	O=C1C(S)[CH]CC1CCl + hydrogen atom, [H]	98.4
C-H	O=C1C(S)C[CH]C1CCl + hydrogen atom, [H]	99.0
C-H	O=C1[C](CCl)CCC1S + hydrogen atom, [H]	88.5
C-H	O=C1C(S)CCC1[CH]Cl + hydrogen atom, [H]	98.3

O=C1C(c2ccccc2)CCC1C1CCC1:

bond	radicals formed	enthalpy of homolysis (kcal/mol)
C-C	O=C1[CH]CCC1C1CCC1 + phenyl radical, [c]1ccccc1	93.4
C-C	O=C1[CH]CCC1c1ccccc1 + [CH]1CCC1	82.2
C-H	O=C1[C](c2ccccc2)CCC1C1CCC1 + hydrogen atom, [H]	79.3
C-H	O=C1C(c2[c]cccc2)CCC1C1CCC1 + hydrogen atom, [H]	111.5
C-H	O=C1C(c2c[c]ccc2)CCC1C1CCC1 + hydrogen atom, [H]	112.7
C-H	O=C1C(c2cc[c]cc2)CCC1C1CCC1 + hydrogen atom, [H]	113.2
C-H	O=C1C(c2ccccc2)[CH]CC1C1CCC1 + hydrogen atom, [H]	98.6
C-H	O=C1C(c2ccccc2)C[CH]C1C1CCC1 + hydrogen atom, [H]	98.5
C-H	O=C1[C](C2CCC2)CCC1c1ccccc1 + hydrogen atom, [H]	86.5
C-H	O=C1C([C]2CCC2)CCC1c1ccccc1 + hydrogen atom, [H]	97.4
C-H	O=C1C(c2ccccc2)CCC1C1[CH]CC1 + hydrogen atom, [H]	100.4
C-H	O=C1C(c2ccccc2)CCC1C1C[CH]C1 + hydrogen atom, [H]	100.3